Acidities (computed, isolated molecules, 298.15 K, from a machine-learned potential, ±0.6 kcal/mol)

C#CCNc1cccc(O)c1:

ion formed: atom | deprotonation enthalpy (kcal/mol)
C#CCNc1cccc([O-])c1: O | 348.0
C#CC[N-]c1cccc(O)c1: N | 358.2
[C-]#CCNc1cccc(O)c1: C | 369.8

COc1ccc(CC(=O)N(C)CCl)cc1:

COc1ccc([CH-]C(=O)N(C)CCl)cc1: C | 350.0

NCC(=O)C(=O)O:

NCC(=O)C(=O)[O-]: O | 332.6
N[CH-]C(=O)C(=O)O: C | 336.1

CC(C)(C)C1CCCC(C2CC2)N1:

CC(C)(C)C1CCCC(C2CC2)[N-]1: N | 382.1

Nc1ccccn1:

[NH-]c1ccccn1: N | 362.8

C(=NC1CCCc2scnc21)c1cc[nH]c1:

C(=NC1CCCc2scnc21)c1cc[n-]c1: N | 347.5

OB(O)N=CC=Cc1ccc(C(F)(F)F)cc1:

[O-]B(O)N=CC=Cc1ccc(C(F)(F)F)cc1: O | 350.4